Relaxed molecules, calculated positions (pm). Atoms in the order of the SMILES, hydrogens last

C=C[C@@H](S)C[C@H](C=C)[N+](=O)[O-]:

atom	x (pm)	y (pm)	z (pm)
C1	-152.6	106.0	-261.0
C2	-65.2	166.9	-181.0
C3	-9.5	111.2	-53.5
S4	-48.1	225.0	84.4
C5	-51.4	-32.5	-25.4
C6	14.8	-89.6	99.6
C7	163.7	-96.6	89.8
C8	243.5	-32.3	174.8
N9	-40.1	-229.1	117.9
O10	-112.7	-248.7	214.0
O11	-9.5	-312.5	34.0
H12	-188.0	154.8	-350.6
H13	-190.9	7.1	-240.7
H14	-30.5	266.5	-205.8
H15	99.5	116.3	-57.9
H16	-180.9	221.6	67.7
H17	-24.0	-95.0	-110.6
H18	-159.9	-37.6	-13.5
H19	-16.3	-35.6	188.4
H20	203.9	-155.6	8.4
H21	203.2	26.3	256.2
H22	351.0	-36.7	164.6

Bonds of each atom but hydrogen, with their lengths:
C1: C2 133.2, H12 108.0, H13 108.0
C2: C1 133.2, C3 149.9, H14 108.3
C3: C2 149.9, S4 182.9, C5 152.3, H15 109.2
S4: C3 182.9, H16 133.9
C5: C3 152.3, C6 152.5, H17 109.2, H18 109.3
C6: C5 152.5, C7 149.4, N9 151.0, H19 108.5
C7: C6 149.4, C8 133.1, H20 108.3
C8: C7 133.1, H21 108.1, H22 108.1
N9: C6 151.0, O10 122.0, O11 122.2
O10: N9 122.0
O11: N9 122.2

Double bonds: C1=C2, C7=C8, N9=O10

C=C(/C=C/C)c1ccc(OC)cc1:

atom	x (pm)	y (pm)	z (pm)
C1	-292.1	-133.1	-41.6
C2	-190.1	-48.9	-65.3
C3	-204.4	56.0	-166.6
C4	-106.0	133.6	-213.7
C5	-125.4	236.6	-320.2
C6	-62.5	-63.5	8.9
C7	3.9	-186.6	12.8
C8	120.9	-202.7	84.8
C9	174.7	-95.3	155.6
O10	289.6	-120.7	223.9
C11	345.2	-13.5	297.3
C12	110.4	28.1	153.1
C13	-7.0	42.9	79.4
H14	-284.4	-210.9	33.2
H15	-384.9	-124.8	-96.6
H16	-304.2	67.6	-207.7
H17	-5.8	121.5	-174.4
H18	-97.6	335.9	-284.4
H19	-62.3	215.5	-406.7
H20	-228.9	240.0	-353.4
H21	-37.0	-270.1	-42.5
H22	172.6	-297.6	87.3
H23	373.1	69.1	231.8
H24	275.8	22.5	373.5
H25	434.1	-53.1	345.4
H26	149.5	112.6	207.6
H27	-56.7	138.9	78.6

Bonds of each atom but hydrogen, with their lengths:
C1: C2 134.4, H14 108.2, H15 108.2
C2: C1 134.4, C3 146.5, C6 148.3
C3: C2 146.5, C4 133.9, H16 108.6
C4: C3 133.9, C5 149.4, H17 108.3
C5: C4 149.4, H18 109.2, H19 109.1, H20 108.7
C6: C2 148.3, C7 139.9, C13 139.2
C7: C6 139.9, C8 138.3, H21 108.2
C8: C7 138.3, C9 139.4, H22 108.1
C9: C8 139.4, O10 136.1, C12 139.2
O10: C9 136.1, C11 141.3
C11: O10 141.3, H23 109.0, H24 109.2, H25 108.6
C12: C9 139.2, C13 139.4, H26 107.9
C13: C6 139.2, C12 139.4, H27 108.1

Double bonds: C1=C2, C3=C4
Aromatic bonds: C6:C7, C6:C13, C7:C8, C8:C9, C9:C12, C12:C13

NC[C@@H](O)/C=C/c1ccncc1:

atom	x (pm)	y (pm)	z (pm)
N1	38.0	-393.2	163.2
C2	27.9	-247.3	163.9
C3	76.8	-195.2	29.0
O4	6.0	-259.0	-74.6
C5	60.9	-47.1	19.9
C6	-14.8	14.4	-71.4
C7	-33.3	159.3	-82.9
C8	15.7	252.0	9.5
C9	-7.1	387.2	-11.0
N10	-74.5	437.1	-115.2
C11	-121.6	348.5	-203.0
C12	-104.0	211.1	-191.4
H13	133.2	-422.7	179.9
H14	-19.1	-434.0	235.7
H15	-77.2	-220.3	174.3
H16	83.8	-199.1	244.6
H17	184.0	-218.8	20.7
H18	-4.7	-350.1	-44.4
H19	116.5	9.9	93.6
H20	-66.2	-46.8	-144.3
H21	70.4	220.4	97.2
H22	30.5	459.7	60.0
H23	-176.3	389.3	-287.0
H24	-144.8	144.7	-266.4

Bonds of each atom but hydrogen, with their lengths:
N1: C2 146.3, H13 101.1, H14 100.9
C2: N1 146.3, C3 152.7, H15 109.0, H16 109.4
C3: C2 152.7, O4 140.8, C5 149.2, H17 110.1
O4: C3 140.8, H18 96.6
C5: C3 149.2, C6 133.6, H19 108.5
C6: C5 133.6, C7 146.5, H20 108.2
C7: C6 146.5, C8 139.8, C12 139.5
C8: C7 139.8, C9 138.6, H21 108.1
C9: C8 138.6, N10 133.8, H22 108.2
N10: C9 133.8, C11 133.3
C11: N10 133.3, C12 139.0, H23 108.2
C12: C7 139.5, C11 139.0, H24 108.2

Double bond: C5=C6
Aromatic bonds: C7:C8, C7:C12, C8:C9, C9:N10, N10:C11, C11:C12

C/N=C(/CCF)c1ccc(F)cc1:

atom	x (pm)	y (pm)	z (pm)
C1	-101.1	-235.6	-77.7
N2	-8.6	-147.4	-146.2
C3	36.8	-42.7	-89.7
C4	126.5	46.0	-174.1
C5	53.7	102.8	-293.5
F6	-45.0	191.4	-249.8
C7	10.2	1.2	50.3
C8	37.0	-82.8	158.4
C9	14.2	-40.7	288.9
C10	-36.6	86.2	309.1
F11	-59.6	127.4	434.7
C12	-64.2	172.5	204.5
C13	-39.2	129.6	74.7
H14	-145.2	-193.6	12.8
H15	-49.6	-328.3	-52.1
H16	-180.6	-261.6	-147.4
H17	168.5	127.1	-114.8
H18	209.1	-14.9	-211.3
H19	120.8	159.0	-358.2
H20	4.3	23.7	-349.4
H21	77.0	-181.7	140.6
H22	35.3	-104.2	373.6
H23	-103.8	270.8	225.0
H24	-59.5	195.5	-8.5

Bonds of each atom but hydrogen, with their lengths:
C1: N2 145.0, H14 109.1, H15 109.1, H16 108.9
N2: C1 145.0, C3 127.3
C3: N2 127.3, C4 151.8, C7 149.1
C4: C3 151.8, C5 150.9, H17 108.9, H18 109.2
C5: C4 150.9, F6 139.6, H19 108.8, H20 108.7
F6: C5 139.6
C7: C3 149.1, C8 139.5, C13 139.7
C8: C7 139.5, C9 139.0, H21 108.2
C9: C8 139.0, C10 138.2, H22 107.9
C10: C9 138.2, F11 134.2, C12 138.4
F11: C10 134.2
C12: C10 138.4, C13 139.0, H23 107.9
C13: C7 139.7, C12 139.0, H24 108.1

Double bond: N2=C3
Aromatic bonds: C7:C8, C7:C13, C8:C9, C9:C10, C10:C12, C12:C13

C=CC[C@@](O)(C[C@H]1CO1)OC:

atom	x (pm)	y (pm)	z (pm)
C1	57.6	-4.0	355.5
C2	50.1	66.0	242.2
C3	-40.0	29.5	128.4
C4	39.3	-30.8	12.2
O5	110.9	-144.2	53.8
C6	-50.9	-78.6	-100.9
C7	-128.2	32.5	-165.5
C8	-257.5	7.7	-228.6
O9	-250.2	70.9	-100.6
O10	127.0	72.3	-29.6
C11	215.4	37.7	-134.7
H12	-5.6	-90.2	372.3
H13	125.5	24.2	434.8
H14	114.5	151.8	227.9
H15	-93.2	117.1	91.6
H16	-113.7	-44.1	160.4
H17	149.7	-123.4	139.6
H18	10.9	-129.1	-175.4
H19	-120.2	-152.5	-60.9
H20	-70.0	117.0	-200.6
H21	-298.1	-92.7	-227.3
H22	-291.1	71.7	-309.1
H23	164.0	33.9	-231.0
H24	263.5	-58.1	-115.9
H25	290.6	116.0	-138.5

Bonds of each atom but hydrogen, with their lengths:
C1: C2 133.4, H12 108.2, H13 108.1
C2: C1 133.4, C3 149.7, H14 108.2
C3: C2 149.7, C4 153.1, H15 108.9, H16 109.0
C4: C3 153.1, O5 140.4, C6 152.4, O10 141.7
O5: C4 140.4, H17 96.4
C6: C4 152.4, C7 150.0, H18 109.2, H19 108.9
C7: C6 150.0, C8 146.0, O9 143.4, H20 108.4
C8: C7 146.0, O9 142.9, H21 108.3, H22 108.2
O9: C7 143.4, C8 142.9
O10: C4 141.7, C11 141.6
C11: O10 141.6, H23 109.2, H24 108.8, H25 108.6

Double bond: C1=C2

COC(=O)C(=O)c1ccc(Cl)cc1:

atom	x (pm)	y (pm)	z (pm)
C1	-221.7	-107.3	319.5
O2	-172.2	-4.7	232.2
C3	-54.3	-31.4	177.6
O4	9.2	-132.4	194.5
C5	-4.1	86.2	93.5
O6	-5.1	196.7	142.8
C7	47.8	58.4	-42.5
C8	44.8	-68.8	-99.8
C9	91.5	-88.3	-229.1
C10	141.4	20.1	-300.0
Cl11	200.0	-4.0	-460.7
C12	145.4	147.7	-244.5
C13	98.3	166.2	-115.8
H14	-153.4	-120.9	403.0
H15	-318.0	-71.8	353.8
H16	-231.5	-201.0	265.6
H17	7.6	-153.1	-43.5
H18	89.8	-186.2	-274.5
H19	184.9	230.0	-302.0
H20	99.6	264.1	-70.0

Bonds of each atom but hydrogen, with their lengths:
C1: O2 143.5, H14 108.7, H15 108.2, H16 108.5
O2: C1 143.5, C3 132.6
C3: O2 132.6, O4 120.5, C5 153.0
O4: C3 120.5
C5: C3 153.0, O6 121.0, C7 148.2
O6: C5 121.0
C7: C5 148.2, C8 139.5, C13 139.8
C8: C7 139.5, C9 138.9, H17 108.0
C9: C8 138.9, C10 138.8, H18 107.9
C10: C9 138.8, Cl11 172.7, C12 139.2
Cl11: C10 172.7
C12: C10 139.2, C13 138.3, H19 107.9
C13: C7 139.8, C12 138.3, H20 108.1

Double bonds: C3=O4, C5=O6
Aromatic bonds: C7:C8, C7:C13, C8:C9, C9:C10, C10:C12, C12:C13

CN(C)NC(=S)NOc1ccccc1:

atom	x (pm)	y (pm)	z (pm)
C1	125.2	182.1	48.1
N2	22.2	145.9	-47.9
C3	-94.3	232.3	-39.4
N4	74.4	149.7	-177.7
C5	57.0	47.8	-264.1
S6	63.9	66.8	-428.2
N7	27.7	-76.1	-210.0
O8	102.5	-110.7	-95.5
C9	24.5	-145.1	12.9
C10	-114.1	-143.3	13.7
C11	-180.9	-180.3	130.0
C12	-110.6	-218.2	243.8
C13	28.5	-219.6	240.8
C14	96.7	-183.2	125.5
H15	161.8	284.5	32.9
H16	208.0	112.5	38.4
H17	83.3	174.0	148.2
H18	-69.5	337.6	-58.8
H19	-168.7	199.5	-111.7
H20	-136.2	224.1	60.7
H21	88.3	240.0	-221.8
H22	42.0	-148.0	-279.7
H23	-168.1	-112.8	-74.6
H24	-288.9	-179.0	131.3
H25	-163.5	-246.7	333.6
H26	84.5	-249.4	328.3
H27	204.7	-184.2	121.1

Bonds of each atom but hydrogen, with their lengths:
C1: N2 145.4, H15 109.8, H16 108.6, H17 108.8
N2: C1 145.4, C3 145.3, N4 140.0
C3: N2 145.3, H18 109.9, H19 108.8, H20 108.8
N4: N2 140.0, C5 134.7, H21 101.5
C5: N4 134.7, S6 165.3, N7 138.3
S6: C5 165.3
N7: C5 138.3, O8 141.1, H22 101.2
O8: N7 141.1, C9 137.9
C9: O8 137.9, C10 138.6, C14 139.1
C10: C9 138.6, C11 139.1, H23 107.9
C11: C10 139.1, C12 139.0, H24 108.0
C12: C11 139.0, C13 139.1, H25 108.0
C13: C12 139.1, C14 138.8, H26 108.1
C14: C9 139.1, C13 138.8, H27 108.1

Double bond: C5=S6
Aromatic bonds: C9:C10, C9:C14, C10:C11, C11:C12, C12:C13, C13:C14